**Conformers of CS[C@H]1C[C@H](B(O)O)C[C@@H]2CCN[C@]21[Si](C)(C)CS (computed, gas phase, atoms numbered as in the SMILES, hydrogens last, ±0.4 kJ/mol)**

{"conformer": "1", "shape": "C1-S2-C3-C4 135°; C4-C5-B6-O7 -32°; C5-B6-O7-H27 -177°; C5-B6-O8-H28 176°; N13-C14-Si15-C16 -146°; S2 on C3 axial; B6 on C5 equatorial; C11 on C10 equatorial; N13 on C14 equatorial; Si15 on C14 axial", "relative_energy_kj_per_mol": 0.0}
{"conformer": "2", "shape": "C1-S2-C3-C4 151°; C4-C5-B6-O7 -58°; C5-B6-O7-H27 -180°; C5-B6-O8-H28 -2°; N13-C14-Si15-C16 -32°; S2 on C3 axial; B6 on C5 equatorial; C11 on C10 equatorial; N13 on C14 equatorial; Si15 on C14 axial", "relative_energy_kj_per_mol": 0.1}
{"conformer": "3", "shape": "C1-S2-C3-C4 151°; C4-C5-B6-O7 -147°; C5-B6-O7-H27 1°; C5-B6-O8-H28 -1°; N13-C14-Si15-C16 87°; S2 on C3 axial; B6 on C5 equatorial; C11 on C10 equatorial; N13 on C14 equatorial; Si15 on C14 axial", "relative_energy_kj_per_mol": 8.8}
{"conformer": "4", "shape": "C1-S2-C3-C4 151°; C4-C5-B6-O7 57°; C5-B6-O7-H27 -179°; C5-B6-O8-H28 180°; N13-C14-Si15-C16 86°; S2 on C3 axial; B6 on C5 equatorial; C11 on C10 equatorial; N13 on C14 equatorial; Si15 on C14 axial", "relative_energy_kj_per_mol": 12.6}
{"conformer": "5", "shape": "C1-S2-C3-C4 149°; C4-C5-B6-O7 23°; C5-B6-O7-H27 -1°; C5-B6-O8-H28 1°; N13-C14-Si15-C16 175°; S2 on C3 axial; B6 on C5 equatorial; C11 on C10 equatorial; N13 on C14 equatorial; Si15 on C14 axial", "relative_energy_kj_per_mol": 14.1}